# Isomers of C9H17FOSi, calculated (gas phase, 298.15 K, ±0.01 eV)

isomer,relative enthalpy (eV)
C=C(CF)CO/C=C\[Si](C)(C)C,0.053
C=C(CF)CO/C=C/[Si](C)(C)C,0.000